Calculated conformers (isolated molecules, atoms numbered as in the SMILES, hydrogens last, machine-learned potential, ±0.1 kcal/mol):

C[Si](C)(C)CC(O)(O)CCl

conformer	shape	relative energy (kcal/mol)
1	C1-Si2-C5-C6 41°; Si2-C5-C6-O7 -74°; C5-C6-O7-H22 63°; C5-C6-O8-H23 172°; C5-C6-C9-Cl10 -173°	0.00
2	C1-Si2-C5-C6 180°; Si2-C5-C6-O7 -61°; C5-C6-O7-H22 -170°; C5-C6-O8-H23 169°; C5-C6-C9-Cl10 180°	0.17
3	C1-Si2-C5-C6 83°; Si2-C5-C6-O7 64°; C5-C6-O7-H22 -177°; C5-C6-O8-H23 -60°; C5-C6-C9-Cl10 175°	1.71
4	C1-Si2-C5-C6 -162°; Si2-C5-C6-O7 71°; C5-C6-O7-H22 -47°; C5-C6-O8-H23 171°; C5-C6-C9-Cl10 -58°	1.77
5	C1-Si2-C5-C6 46°; Si2-C5-C6-O7 178°; C5-C6-O7-H22 41°; C5-C6-O8-H23 -164°; C5-C6-C9-Cl10 57°	2.34

C[Si](C)(C)CC(O)(O)F

conformer	shape	relative energy (kcal/mol)
1	C1-Si2-C5-C6 -48°; Si2-C5-C6-O7 -173°; C5-C6-O7-H21 -65°; C5-C6-O8-H22 -167°	0.00
2	C1-Si2-C5-C6 58°; Si2-C5-C6-O7 177°; C5-C6-O7-H21 66°; C5-C6-O8-H22 166°	0.13
3	C1-Si2-C5-C6 58°; Si2-C5-C6-O7 -58°; C5-C6-O7-H21 -165°; C5-C6-O8-H22 -67°	0.23
4	C1-Si2-C5-C6 80°; Si2-C5-C6-O7 74°; C5-C6-O7-H21 -59°; C5-C6-O8-H22 -180°	0.94
5	C1-Si2-C5-C6 -63°; Si2-C5-C6-O7 -177°; C5-C6-O7-H21 -179°; C5-C6-O8-H22 61°	1.78

C[Si](C)(C)CC(O)(O)O

conformer	shape	relative energy (kcal/mol)
1	C1-Si2-C5-C6 161°; Si2-C5-C6-O7 168°; C5-C6-O7-H21 95°; C5-C6-O8-H22 169°; C5-C6-O9-H23 56°	0.00
2	C1-Si2-C5-C6 178°; Si2-C5-C6-O7 -176°; C5-C6-O7-H21 -52°; C5-C6-O8-H22 -175°; C5-C6-O9-H23 -97°	0.47
3	C1-Si2-C5-C6 -57°; Si2-C5-C6-O7 67°; C5-C6-O7-H21 -171°; C5-C6-O8-H22 -136°; C5-C6-O9-H23 -68°	0.49
4	C1-Si2-C5-C6 176°; Si2-C5-C6-O7 -58°; C5-C6-O7-H21 -77°; C5-C6-O8-H22 -165°; C5-C6-O9-H23 -145°	1.27
5	C1-Si2-C5-C6 61°; Si2-C5-C6-O7 58°; C5-C6-O7-H21 58°; C5-C6-O8-H22 -179°; C5-C6-O9-H23 -61°	1.80

C[Si](C)(C)CC(O)(O)c1ccc(F)cc1

conformer	shape	relative energy (kcal/mol)
1	C1-Si2-C5-C6 -51°; Si2-C5-C6-O7 -176°; C5-C6-O7-H27 178°; C5-C6-O8-H28 56°; C5-C6-C9-C10 -67°	0.00
2	C1-Si2-C5-C6 -41°; Si2-C5-C6-O7 72°; C5-C6-O7-H27 -53°; C5-C6-O8-H28 -179°; C5-C6-C9-C10 -97°	0.10
3	C1-Si2-C5-C6 -48°; Si2-C5-C6-O7 -173°; C5-C6-O7-H27 -49°; C5-C6-O8-H28 171°; C5-C6-C9-C10 -73°	0.28

Cc1ccc(C(O)(O)CBr)cc1

conformer	shape	relative energy (kcal/mol)
1	C4-C5-C6-O7 -25°; C5-C6-O7-H18 171°; C5-C6-O8-H19 63°; C5-C6-C9-Br10 -174°	0.00
2	C4-C5-C6-O7 -31°; C5-C6-O7-H18 168°; C5-C6-O8-H19 -169°; C5-C6-C9-Br10 180°	0.93
3	C4-C5-C6-O7 164°; C5-C6-O7-H18 179°; C5-C6-O8-H19 51°; C5-C6-C9-Br10 -63°	2.37
4	C4-C5-C6-O7 134°; C5-C6-O7-H18 -161°; C5-C6-O8-H19 -85°; C5-C6-C9-Br10 68°	3.84
5	C4-C5-C6-O7 -21°; C5-C6-O7-H18 -49°; C5-C6-O8-H19 41°; C5-C6-C9-Br10 -61°	4.16

Cc1ccc(C(O)(O)CC=O)cc1

conformer	shape	relative energy (kcal/mol)
1	C4-C5-C6-O7 159°; C5-C6-O7-H19 172°; C5-C6-O8-H20 64°; C5-C6-C9-C10 -175°; C6-C9-C10-O11 24°; hydrogen bond O7-H···O11 1.93 Å	0.00
2	C4-C5-C6-O7 45°; C5-C6-O7-H19 53°; C5-C6-O8-H20 177°; C5-C6-C9-C10 -63°; C6-C9-C10-O11 -123°	2.38
3	C4-C5-C6-O7 -134°; C5-C6-O7-H19 59°; C5-C6-O8-H20 73°; C5-C6-C9-C10 -69°; C6-C9-C10-O11 -17°; hydrogen bond O8-H···O11 1.97 Å	2.53